**Geometry and vibrations of C(=N\c1cnncn1)/c1occ2c1CCC2, C11H10N4O, calculated (isolated molecules, Å, at the energy minimum)**

26
C(=N\c1cnncn1)/c1occ2c1CCC2 C11H10N4O
C 2.413 0.018 -2.132
C 1.951 -1.178 -1.681
H 0.089 -2.074 0.846
N -3.326 2.275 3.182
H 3.188 0.317 -2.814
N -3.488 3.516 2.703
H 3.192 -2.966 -1.831
O 1.712 1.034 -1.564
C 1.411 -3.180 -0.547
C -0.082 1.367 -0.025
H -2.967 4.852 1.252
C 0.774 0.468 -0.732
C 0.310 -2.141 -0.217
H -0.626 -2.376 -0.729
C -1.805 1.853 1.394
C 2.149 -2.659 -1.807
C -2.808 3.845 1.613
H 2.118 -3.214 0.281
H 1.673 -3.027 -2.717
C 0.898 -0.890 -0.780
H 1.012 -4.183 -0.684
N -1.966 3.075 0.913
H -2.393 0.462 2.946
H 0.060 2.435 -0.190
N -0.983 0.911 0.775
C -2.507 1.459 2.546

Frequencies (harmonic, cm-1): 22, 52, 56, 114, 147, 159, 217, 232, 276, 292, 354, 373, 424, 535, 560, 576, 599, 614, 664, 677, 701, 723, 798, 806, 836, 860, 888, 907, 915, 935, 986, 999, 1003, 1017, 1055, 1061, 1064, 1112, 1152, 1159, 1160, 1214, 1235, 1254, 1273, 1285, 1298, 1319, 1324, 1336, 1344, 1386, 1436, 1475, 1486, 1492, 1508, 1543, 1583, 1604, 1647, 1673, 3046, 3049, 3061, 3103, 3110, 3116, 3125, 3201, 3208, 3280
Zero-point energy: 526.9 kJ/mol
Entropy at 298.15 K (vibrations below 60 cm^-1 counted as 60): 471.8 J/(mol K)
Rotational constants (GHz): 1.570, 0.236, 0.207